Spiral of single atoms of Li, Li28, computed

Start (Å):
Li (-1.62, -0.05, -0.01); Li (-1.27, -1.55, 0.00); Li (0.25, -2.39, -0.01); Li (1.63, -2.15, 0.11); Li (2.88, -0.93, -0.00); Li (3.19, 0.66, 0.03); Li (2.58, 2.23, -0.10); Li (1.52, 3.32, -0.04); Li (0.02, 3.84, 0.07); Li (-1.58, 3.77, 0.04); Li (-2.90, 3.06, 0.00); Li (-4.10, 1.89, 0.03); Li (-4.72, 0.37, 0.11); Li (-4.64, -1.22, -0.00); Li (-4.21, -2.77, -0.07); Li (-3.10, -4.13, -0.05); Li (-1.75, -4.98, -0.03); Li (-0.25, -5.50, -0.02); Li (1.44, -5.54, 0.04); Li (2.98, -5.01, 0.11); Li (4.27, -4.03, -0.03); Li (5.32, -2.84, 0.04); Li (6.01, -1.35, 0.15); Li (6.30, 0.28, 0.02); Li (6.08, 1.86, 0.07); Li (5.66, 3.40, -0.04); Li (4.67, 4.65, 0.04); Li (3.47, 5.92, -0.04)

Relaxed: Li28
Energy released: 1283 kcal/mol, ±2%

Relaxed positions (Å):
Li (0.94, -0.71, 0.58); Li (-1.23, -0.62, 2.39); Li (0.12, -1.68, -2.61); Li (1.78, -2.84, -0.78); Li (3.42, -0.87, -1.77); Li (1.77, 0.04, 3.17); Li (3.14, 1.05, 0.58); Li (1.95, 3.56, -0.50); Li (0.21, 1.90, 1.03); Li (-1.12, 2.87, -1.30); Li (1.12, 0.90, -1.68); Li (-3.77, 1.02, -1.78); Li (-2.76, 2.00, 1.04); Li (-1.53, -0.02, -0.63); Li (-3.83, -0.98, 0.55); Li (-2.87, -2.10, -2.17); Li (-1.08, -2.81, 0.11); Li (1.01, -2.97, 2.32); Li (-0.19, -4.64, -2.11); Li (2.39, -5.28, -0.24); Li (2.62, -3.68, -3.16); Li (4.81, -3.36, -0.91); Li (3.62, -1.76, 1.30); Li (5.76, -0.06, 0.01); Li (4.80, 0.98, 2.77); Li (4.99, 3.08, 0.55); Li (2.49, 3.18, 2.43); Li (-0.46, 4.60, 1.26)

Heated to 2200 K, 1.5 ps at each temperature: Li6, 2 Li4, 2 Li2 and 10 Li